## Effects of one substituent (calculated, isolated molecules, 298.15 K, ±0.5 kcal/mol)

### Bond dissociation enthalpy

substituent: molecule, product, bond dissociation enthalpy (kcal/mol)
acetoxy: C=CCOCOCOC(C)=O, [CH2]OCC=C + CC(=O)OC[O], 86.9
mercapto: C=CCOCOCS, [CH2]OCC=C + [O]CS, 88.9
H: C=CCOCOC, [CH2]OCC=C + C[O], 88.9
difluoromethyl: C=CCOCOCC(F)F, [CH2]OCC=C + [O]CC(F)F, 89.8
2-thienyl: C=CCOCOCc1cccs1, [CH2]OCC=C + [O]Cc1cccs1, 90.0
2-furyl: C=CCOCOCc1ccco1, [CH2]OCC=C + [O]Cc1ccco1, 90.1
ethynyl: C#CCOCOCC=C, C#CC[O] + [CH2]OCC=C, 90.2
methylsulfonyl: C=CCOCOCS(C)(=O)=O, [CH2]OCC=C + CS(=O)(=O)C[O], 91.9

### Proton affinity

substituent: molecule, product, proton affinity (kcal/mol)
bromo: OCC(O)CBr, OC(C[OH2+])CBr, 188.5
trifluoromethyl: OCC(O)CC(F)(F)F, OC(C[OH2+])CC(F)(F)F, 189.0
cyano: N#CCC(O)CO, N#CCC(O)C[OH2+], 190.6
difluoromethyl: OCC(O)CC(F)F, OC(C[OH2+])CC(F)F, 191.7
fluoro: OCC(O)CF, OC(C[OH2+])CF, 191.9
chloro: OCC(O)CCl, OC(C[OH2+])CCl, 192.0
trifluoromethoxy: OCC(O)COC(F)(F)F, OC(C[OH2+])COC(F)(F)F, 192.3
4-nitrophenyl: O=[N+]([O-])c1ccc(CC(O)CO)cc1, O=[N+]([O-])c1ccc(CC(O)C[OH2+])cc1, 192.7
H: CC(O)CO, CC(O)C[OH2+], 193.9
silyl: OCC(O)C[SiH3], OC(C[OH2+])C[SiH3], 194.0
chloromethyl: OCC(O)CCCl, OC(C[OH2+])CCCl, 194.4
nitro: O=[N+]([O-])CC(O)CO, O=[N+]([O-])CC(O)C[OH2+], 194.7
vinyl: C=CCC(O)CO, C=CCC(O)C[OH2+], 195.2
methyl: CCC(O)CO, CCC(O)C[OH2+], 195.3
4-pyridyl: OCC(O)Cc1ccncc1, OC(C[OH2+])Cc1ccncc1, 195.5
isopropyl: CC(C)CC(O)CO, CC(C)CC(O)C[OH2+], 195.8
ethyl: CCCC(O)CO, CCCC(O)C[OH2+], 196.1
mercapto: OCC(O)CS, OC(C[OH2+])CS, 197.0
dihydroxyboryl: OCC(O)CB(O)O, OB(O)CC(O)C[OH2+], 197.4
ethynyl: C#CCC(O)CO, C#CCC(O)C[OH2+], 197.4
trimethylsilyl: C[Si](C)(C)CC(O)CO, C[Si](C)(C)CC(O)C[OH2+], 197.8
tert-butyl: CC(C)(C)CC(O)CO, CC(C)(C)CC(O)C[OH2+], 197.9
4-fluorophenyl: OCC(O)Cc1ccc(F)cc1, OC(C[OH2+])Cc1ccc(F)cc1, 198.1
4-chlorophenyl: OCC(O)Cc1ccc(Cl)cc1, OC(C[OH2+])Cc1ccc(Cl)cc1, 198.1
cyanomethyl: N#CCCC(O)CO, N#CCCC(O)C[OH2+], 198.5
isopropenyl: C=C(C)CC(O)CO, C=C(C)CC(O)C[OH2+], 198.7
fluoromethyl: OCC(O)CCF, OC(C[OH2+])CCF, 199.4
cyclopropyl: OCC(O)CC1CC1, OC(C[OH2+])CC1CC1, 199.7
2-thienyl: OCC(O)Cc1cccs1, OC(C[OH2+])Cc1cccs1, 200.3
phenyl: OCC(O)Cc1ccccc1, OC(C[OH2+])Cc1ccccc1, 201.0
propynyl: CC#CCC(O)CO, CC#CCC(O)C[OH2+], 201.1
allyl: C=CCCC(O)CO, C=CCCC(O)C[OH2+], 201.9
propargyl: C#CCCC(O)CO, C#CCCC(O)C[OH2+], 202.5
4-methylphenyl: Cc1ccc(CC(O)CO)cc1, Cc1ccc(CC(O)C[OH2+])cc1, 202.6
phenoxy: OCC(O)COc1ccccc1, OC(C[OH2+])COc1ccccc1, 202.8
4-methoxyphenyl: COc1ccc(CC(O)CO)cc1, COc1ccc(CC(O)C[OH2+])cc1, 203.3
methylsulfonyl: CS(=O)(=O)CC(O)CO, CS(=O)(=O)CC(O)C[OH2+], 204.2
4-aminophenyl: Nc1ccc(CC(O)CO)cc1, Nc1ccc(CC(O)C[OH2+])cc1, 205.1
hydroxymethyl: OCCC(O)CO, OCCC(O)C[OH2+], 210.3
2-hydroxyethyl: OCCCC(O)CO, OCCCC(O)C[OH2+], 212.2